# Interaction energies, computed (gas phase, molecules kept rigid in the shapes that they have in contact, zero with the same shapes far apart, machine-learned potential, ±0.1 kcal/mol)

## C[C@@H](C=O)CN and CF (fluoromethane), N···C

| distance (Å) | energy (kcal/mol) |
| --- | --- |
| 3.05 | -1.8 |
| 3.25 | -3.5 |
| 3.45 | -3.8 |
| 3.65 | -3.6 |
| 3.85 | -3.2 |
| 4.15 | -2.6 |
| 4.45 | -2.0 |
| 4.95 | -1.3 |
| 5.45 | -0.9 |
| 6.45 | -0.5 |
| 7.45 | -0.3 |
| 9.45 | -0.1 |

## OCCO (ethylene glycol) and O=CC=O (glyoxal), O···C

| distance (Å) | energy (kcal/mol) |
| --- | --- |
| 2.30 | -5.4 |
| 2.50 | -8.0 |
| 2.70 | -8.7 |
| 2.90 | -8.3 |
| 3.10 | -7.4 |
| 3.40 | -5.8 |
| 3.70 | -4.3 |
| 4.20 | -2.6 |
| 4.70 | -1.5 |
| 5.70 | -0.6 |
| 6.70 | -0.2 |
| 8.70 | -0.1 |

## F[C@@H]1C=N1 and C1CO1 (ethylene oxide), C···O

| distance (Å) | energy (kcal/mol) |
| --- | --- |
| 2.72 | -1.6 |
| 2.92 | -4.0 |
| 3.12 | -4.5 |
| 3.32 | -4.3 |
| 3.52 | -3.7 |
| 3.82 | -2.9 |
| 4.12 | -2.1 |
| 4.62 | -1.3 |
| 5.12 | -0.9 |
| 6.12 | -0.4 |
| 7.12 | -0.2 |
| 9.12 | -0.1 |

## [Cl-] (chloride) and c1cc[nH]c1 (pyrrole), Cl···H

| distance (Å) | energy (kcal/mol) |
| --- | --- |
| 1.64 | -14.2 |
| 1.84 | -20.8 |
| 2.04 | -22.3 |
| 2.24 | -21.4 |
| 2.44 | -19.6 |
| 2.74 | -16.6 |
| 3.04 | -13.8 |
| 3.54 | -10.2 |
| 4.04 | -7.8 |
| 5.04 | -4.8 |
| 6.04 | -3.2 |
| 8.04 | -1.8 |

## BrCC[C@@H]1CO1 and FC(F)F (fluoroform), Br···C

| distance (Å) | energy (kcal/mol) |
| --- | --- |
| 3.54 | -4.7 |
| 3.74 | -5.8 |
| 3.94 | -6.1 |
| 4.14 | -5.9 |
| 4.34 | -5.5 |
| 4.64 | -4.7 |
| 4.94 | -3.9 |
| 5.44 | -2.7 |
| 5.94 | -1.8 |
| 6.94 | -0.8 |
| 7.94 | -0.4 |
| 9.94 | -0.2 |

## C=COCC and CNC (dimethylamine), C···N

| distance (Å) | energy (kcal/mol) |
| --- | --- |
| 2.92 | -1.9 |
| 3.12 | -4.1 |
| 3.32 | -4.6 |
| 3.52 | -4.3 |
| 3.72 | -3.8 |
| 4.02 | -2.9 |
| 4.32 | -2.2 |
| 4.82 | -1.3 |
| 5.32 | -0.8 |
| 6.32 | -0.3 |
| 7.32 | -0.2 |
| 9.32 | -0.1 |